## Proton affinities, calculated (gas phase, 298.15 K, machine-learned potential, ±0.6 kcal/mol)

### COc1cccc(NC(=O)CNC(C)=O)c1

ion formed,atom,proton affinity (kcal/mol)
COc1cccc(NC(=[OH+])CNC(C)=O)c1,O,221.4
COc1cccc(NC(=O)CNC(C)=[OH+])c1,O,221.2
C[OH+]c1cccc(NC(=O)CNC(C)=O)c1,O,203.8

### CSc1cccc2cc(O)[nH]c12

ion formed,atom,proton affinity (kcal/mol)
C[SH+]c1cccc2cc(O)[nH]c12,S,202.8
CSc1cccc2cc([OH2+])[nH]c12,O,170.9

### CC(C)c1ncc(Br)cn1

ion formed,atom,proton affinity (kcal/mol)
CC(C)c1ncc(Br)c[nH+]1,N,215.0

### N#CCCc1cccc(C(N)=O)c1

ion formed,atom,proton affinity (kcal/mol)
N#CCCc1cccc(C(N)=[OH+])c1,O,219.6